Geometry and vibrations, calculated (gas phase, Å, at the energy minimum):

C#C[C@]12CC[C@H](B(O)O)[C@@]1(C)N([Si](C)(C)CC=C)CC2, C15H26BNO2Si

46
C#C[C@]12CC[C@H](B(O)O)[C@@]1(C)N([Si](C)(C)CC=C)CC2
H -1.1578 2.4102 -1.3003
C -0.4259 -0.6145 -0.2665
H 3.7033 0.4264 -1.3587
H -1.8186 -3.0092 1.6889
H 1.0134 -2.6276 2.0518
C -0.9521 2.8446 -0.3217
H 1.8225 -2.0390 0.5943
H -3.4899 -0.9890 0.9739
Si 0.4182 1.9797 0.5992
H -0.3302 2.4994 2.9000
C -0.3579 -3.1212 -0.4870
O -2.7607 0.6077 -2.6848
H 2.1367 3.4675 -0.2721
H -2.2010 0.6041 -0.1620
H 0.4398 -0.4129 2.7492
H 1.9219 -0.0518 1.8680
H 0.2972 0.4643 -1.9897
C -0.4179 -4.0540 -1.2524
H -2.9979 0.4108 -3.5943
C 0.9141 -0.4568 1.7636
H -3.1070 -2.2434 -0.1839
O -2.4450 -1.7042 -2.7006
H 1.4138 2.2438 2.8706
C 0.4063 -0.5262 -1.5447
H 3.5429 2.0339 1.2379
C -2.6731 -1.4371 0.4111
H -1.4283 -1.3554 2.1768
H -1.8832 2.8358 0.2462
C -1.9588 -0.4007 -0.4984
C 3.2398 1.7190 0.2434
C 2.0258 2.3781 -0.3212
H 1.9130 2.1162 -1.3760
C 3.9531 0.7665 -0.3617
H -2.0995 -2.4478 -2.1973
N 0.1167 0.2872 0.7716
C -1.5909 -2.0099 1.3212
C 0.5776 2.6801 2.3228
H 0.1000 -1.2625 -2.2865
H -0.6675 3.8881 -0.4742
C -0.3277 -1.9971 0.4445
C 0.9636 -1.8928 1.2495
H 1.4622 -0.6773 -1.3194
H 0.7392 3.7588 2.2789
B -2.3982 -0.5238 -2.0128
H 4.8082 0.3140 0.1196
H -0.4400 -4.8823 -1.9170

Frequencies (harmonic, cm-1): 35, 44, 55, 62, 74, 90, 111, 126, 146, 156, 159, 171, 180, 188, 200, 213, 227, 235, 254, 267, 276, 300, 306, 318, 357, 373, 391, 406, 428, 477, 505, 530, 557, 572, 582, 588, 623, 628, 642, 654, 657, 668, 689, 704, 709, 733, 773, 778, 794, 814, 835, 852, 860, 884, 911, 926, 946, 950, 974, 994, 1000, 1018, 1028, 1042, 1054, 1062, 1076, 1082, 1101, 1110, 1142, 1159, 1184, 1188, 1209, 1222, 1226, 1237, 1250, 1259, 1282, 1289, 1299, 1308, 1325, 1340, 1342, 1358, 1379, 1383, 1413, 1429, 1433, 1461, 1464, 1466, 1470, 1475, 1487, 1495, 1504, 1507, 1514, 1535, 1680, 2156, 3000, 3006, 3026, 3026, 3033, 3042, 3056, 3064, 3065, 3070, 3096, 3104, 3107, 3107, 3113, 3114, 3117, 3119, 3122, 3125, 3129, 3140, 3230, 3455, 3796, 3842
Zero-point energy: 245.2 kcal/mol
Entropy at 298.15 K (vibrations below 60 cm^-1 counted as 60): 654.5 J/(mol K)
Rotational constants (GHz): 0.449, 0.263, 0.227

C#C[C@]12CC[C@@H](B(O)O)[C@]1(C)N([Si](C)(C)CC=C)CC2, C15H26BNO2Si

46
C#C[C@]12CC[C@@H](B(O)O)[C@]1(C)N([Si](C)(C)CC=C)CC2
H 0.1168 -0.8050 2.1430
H 1.7376 1.6926 2.1028
C -1.7879 -2.7148 -0.3242
H 1.3913 -1.8996 1.6214
H 3.0706 2.1813 -0.6646
O -3.8101 -0.3988 0.5097
H -0.2646 -2.4853 1.8118
H -0.3022 -1.2585 -4.5056
C -0.2720 4.3107 2.2230
C -0.4462 -3.4441 -0.6447
C -1.4708 -1.1747 -0.1890
B -2.4726 -0.4756 0.8048
H -0.0711 -3.9785 0.2266
H -4.0335 -0.7808 -0.3389
H -1.2111 3.8313 2.4698
H -2.5138 -2.8775 -1.1199
H -1.6344 -0.7251 -1.1734
H -1.0775 1.7925 -1.8180
H -2.2245 -3.1151 0.5915
C 0.1479 -1.8290 -2.3564
H -0.0225 1.6507 2.2133
H 1.9653 3.5071 -1.0207
C 0.7929 3.5947 1.8550
C 0.0456 -1.2042 0.0407
C 2.0872 2.4237 -1.0703
H -0.5529 -4.1556 -1.4599
H 1.7102 4.1238 1.6153
H -1.7779 1.8192 -0.1924
Si 0.7116 1.5874 -0.1254
C 1.9939 -2.2338 -0.8522
H 2.0738 2.1333 -2.1216
C 0.3429 -1.6409 1.4869
N 0.9232 -0.1067 -0.3351
C 0.4749 -2.2787 -0.9929
H 2.5127 -2.6031 -1.7330
O -2.0874 0.0737 1.9918
H 2.6573 -0.2567 -1.5337
H -0.2299 5.3882 2.2892
C -0.9353 2.1519 -0.7982
C 2.2416 -0.7117 -0.6353
H -2.8409 0.4511 2.4538
H 2.9628 -0.5636 0.1749
H 2.3192 -2.8168 0.0068
C 0.8165 2.1117 1.6866
C -0.0916 -1.5337 -3.5020
H -0.9651 3.2428 -0.8111

Frequencies (harmonic, cm-1): 17, 27, 39, 52, 78, 93, 102, 110, 122, 137, 148, 163, 170, 190, 195, 201, 214, 219, 239, 242, 258, 294, 314, 321, 338, 376, 409, 424, 434, 491, 500, 506, 520, 544, 575, 590, 622, 637, 642, 656, 665, 677, 685, 697, 723, 751, 753, 775, 811, 828, 840, 852, 864, 870, 896, 908, 926, 949, 954, 966, 983, 1006, 1019, 1020, 1044, 1047, 1052, 1058, 1098, 1106, 1142, 1176, 1179, 1187, 1208, 1226, 1230, 1240, 1256, 1278, 1283, 1287, 1293, 1298, 1314, 1315, 1326, 1338, 1370, 1403, 1417, 1421, 1438, 1458, 1463, 1466, 1472, 1475, 1486, 1493, 1504, 1516, 1519, 1529, 1680, 2156, 2998, 3020, 3026, 3031, 3032, 3050, 3053, 3074, 3075, 3081, 3081, 3094, 3109, 3111, 3112, 3123, 3123, 3129, 3134, 3134, 3141, 3151, 3231, 3460, 3833, 3887
Zero-point energy: 244.7 kcal/mol
Entropy at 298.15 K (vibrations below 60 cm^-1 counted as 60): 663.2 J/(mol K)
Rotational constants (GHz): 0.437, 0.279, 0.217